Conformers, computed (isolated molecules, atoms numbered as in the SMILES, hydrogens last, ±0.4 kJ/mol)

C=C(C)CO[SiH2]N(C)C:

{"conformer": "1", "shape": "C1-C2-C4-O5 -2°; C2-C4-O5-Si6 168°; C4-O5-Si6-N7 61°; O5-Si6-N7-C8 73°", "energy_above_the_lowest_kj_per_mol": 0.0}
{"conformer": "2", "shape": "C1-C2-C4-O5 1°; C2-C4-O5-Si6 -167°; C4-O5-Si6-N7 62°; O5-Si6-N7-C8 -92°", "energy_above_the_lowest_kj_per_mol": 0.1}
{"conformer": "3", "shape": "C1-C2-C4-O5 -122°; C2-C4-O5-Si6 71°; C4-O5-Si6-N7 158°; O5-Si6-N7-C8 -69°", "energy_above_the_lowest_kj_per_mol": 2.5}
{"conformer": "4", "shape": "C1-C2-C4-O5 0°; C2-C4-O5-Si6 -180°; C4-O5-Si6-N7 -180°; O5-Si6-N7-C8 79°", "energy_above_the_lowest_kj_per_mol": 3.1}
{"conformer": "5", "shape": "C1-C2-C4-O5 125°; C2-C4-O5-Si6 179°; C4-O5-Si6-N7 180°; O5-Si6-N7-C8 80°", "energy_above_the_lowest_kj_per_mol": 4.2}

CS(=O)(=O)c1ccc2cccc(O)c2c1:

{"conformer": "1", "shape": "C1-S2-C5-C6 86°; C11-C12-O13-H24 1°", "energy_above_the_lowest_kj_per_mol": 0.0}
{"conformer": "2", "shape": "C1-S2-C5-C6 -81°; C11-C12-O13-H24 -174°", "energy_above_the_lowest_kj_per_mol": 4.4}